Computed positions (Å), relaxed positions (Å), forces (eV/Å, ±0.009) and work on the way back, half of force times distance (eV), distorted molecules. Atoms in the order of the SMILES, hydrogens last

# CCC[C@H](C=O)OC(F)(F)F

atom x y z x0 y0 z0 Fx Fy Fz work
C1 2.34 -1.77 -0.15 2.34 -1.79 -0.17 2.09 -0.50 -1.21 0.02
C2 1.00 -1.30 0.19 0.95 -1.25 0.14 -1.90 2.07 -1.35 0.13
C3 0.68 0.06 -0.53 0.65 0.00 -0.67 -7.40 -10.08 -6.39 0.86
C4 -0.74 0.55 -0.38 -0.73 0.57 -0.38 4.74 4.40 -0.31 0.07
C5 -1.06 1.74 -1.29 -1.03 1.74 -1.30 -0.42 -0.18 -4.22 0.01
O6 -1.31 1.52 -2.57 -1.24 1.59 -2.48 1.08 1.53 6.23 0.37
O7 -0.68 0.95 0.94 -0.73 1.03 0.98 -1.75 0.87 4.81 0.17
C8 -1.85 0.84 1.67 -1.92 0.97 1.60 -0.09 7.50 -4.05 0.63
F9 -1.86 1.52 2.78 -1.80 1.52 2.79 1.47 -0.24 1.03 0.05
F10 -2.34 -0.25 1.79 -2.35 -0.29 1.76 -1.35 -6.30 1.09 0.12
F11 -2.85 1.56 0.92 -2.88 1.62 0.93 0.83 -0.41 0.03 -0.02
H12 3.16 -1.01 0.04 3.11 -1.06 0.06 -1.05 -1.06 -0.06 0.05
H13 2.51 -2.70 0.39 2.55 -2.69 0.41 0.53 0.11 0.15 0.01
H14 2.39 -2.05 -1.23 2.43 -2.05 -1.23 0.02 0.41 0.83 0.00
H15 0.23 -2.06 -0.05 0.20 -2.01 -0.08 0.31 0.47 0.02 0.01
H16 0.90 -1.04 1.19 0.87 -1.02 1.20 0.01 -0.14 1.99 0.01
H17 1.30 0.72 -0.49 1.39 0.77 -0.47 7.17 7.53 1.22 0.52
H18 0.67 -0.22 -1.75 0.68 -0.22 -1.74 0.34 0.58 2.83 0.02
H19 -1.41 -0.12 -0.50 -1.49 -0.19 -0.52 -4.28 -4.75 -1.07 0.35
H20 -0.99 2.79 -0.73 -1.01 2.74 -0.83 -0.34 -1.81 -1.58 0.13

Sum of the work: 3.51 eV. Energy above the relaxed shape: 3.45 eV

# NC(=O)C(O)(O)Cc1ccc(Cl)cc1

atom x y z x0 y0 z0 Fx Fy Fz work
N1 -1.63 -0.28 -1.56 -1.65 -0.28 -1.54 -2.50 1.54 -0.01 0.02
C2 -0.45 -0.27 -2.12 -0.46 -0.32 -2.16 0.87 -0.76 -2.18 0.06
O3 -0.19 0.29 -3.19 -0.18 0.28 -3.19 0.21 0.08 0.33 0.00
C4 0.62 -1.14 -1.48 0.62 -1.18 -1.47 -2.57 -0.47 3.03 0.02
O5 1.38 -1.75 -2.38 1.43 -1.71 -2.48 0.72 1.76 -4.96 0.30
O6 0.03 -2.20 -0.65 0.05 -2.24 -0.74 -0.38 -1.93 -3.41 0.19
C7 1.36 -0.25 -0.51 1.45 -0.34 -0.50 4.89 -3.21 -0.16 0.36
C8 0.71 0.37 0.62 0.68 0.29 0.62 -1.86 -2.28 1.55 0.12
C9 0.27 1.69 0.56 0.30 1.63 0.56 1.71 -1.52 0.09 0.07
C10 -0.42 2.18 1.62 -0.44 2.21 1.58 -1.09 0.75 -0.03 0.02
C11 -0.86 1.40 2.69 -0.81 1.44 2.67 1.68 0.41 -1.87 0.07
Cl12 -1.77 2.06 3.93 -1.74 2.16 3.94 -0.85 0.61 1.07 0.02
C13 -0.41 0.12 2.74 -0.45 0.11 2.76 0.21 -3.21 0.06 0.01
C14 0.32 -0.53 1.67 0.29 -0.46 1.73 -0.77 4.03 0.78 0.18
H15 -1.76 -0.76 -0.70 -1.78 -0.78 -0.68 -0.06 -0.41 0.68 0.01
H16 -2.37 0.36 -1.90 -2.36 0.34 -1.89 1.08 -0.88 0.40 0.02
H17 1.21 -1.17 -3.29 1.30 -1.13 -3.25 0.63 -1.91 3.08 0.05
H18 -0.12 -3.00 -1.37 -0.13 -2.94 -1.38 0.50 2.89 2.69 0.07
H19 1.92 0.44 -1.10 1.94 0.43 -1.10 0.32 0.76 -0.59 0.00
H20 2.24 -1.06 -0.15 2.22 -1.01 -0.13 -2.12 2.14 -0.59 0.07
H21 0.69 2.25 -0.27 0.60 2.22 -0.29 -0.59 0.43 0.16 0.02
H22 -0.73 3.17 1.51 -0.73 3.25 1.53 -0.50 1.39 0.39 0.06
H23 -0.74 -0.45 3.62 -0.74 -0.48 3.62 0.31 -0.02 -0.49 0.00
H24 0.59 -1.56 1.71 0.57 -1.51 1.79 0.14 -0.19 -0.04 -0.01

Sum of the work: 1.74 eV. Energy above the relaxed shape: 1.90 eV

# CO/C=C/[C@H](O)c1ccc(N)cc1

atom x y z x0 y0 z0 Fx Fy Fz work
C1 -0.29 -0.21 -4.13 -0.29 -0.21 -4.13 -0.04 0.03 -0.01 0.00
O2 -0.96 0.96 -3.71 -0.96 0.96 -3.71 -0.15 0.13 -0.09 0.00
C3 -0.63 1.41 -2.48 -0.63 1.41 -2.48 1.66 -1.64 0.71 0.00
C4 0.28 0.81 -1.63 0.24 0.88 -1.62 -3.90 5.55 0.64 0.28
C5 0.47 1.51 -0.28 0.47 1.51 -0.28 0.38 -0.89 -0.57 0.00
O6 1.81 2.00 -0.17 1.81 2.00 -0.17 0.00 0.08 0.07 0.00
C7 0.24 0.53 0.85 0.24 0.53 0.85 0.00 0.08 0.05 0.00
C8 -1.06 0.19 1.21 -1.06 0.19 1.21 0.00 0.02 -0.02 0.00
C9 -1.31 -0.74 2.20 -1.31 -0.74 2.20 -0.02 -0.02 0.03 0.00
C10 -0.25 -1.37 2.86 -0.25 -1.37 2.86 0.01 0.01 -0.02 0.00
N11 -0.49 -2.27 3.90 -0.49 -2.27 3.90 -0.02 -0.05 0.02 0.00
C12 1.06 -1.03 2.50 1.06 -1.03 2.50 0.01 -0.01 0.00 0.00
C13 1.30 -0.09 1.51 1.30 -0.09 1.51 -0.01 -0.01 0.02 0.00
H14 -0.66 -0.44 -5.12 -0.66 -0.44 -5.12 0.00 0.00 0.00 0.00
H15 0.79 -0.06 -4.16 0.79 -0.06 -4.16 0.01 0.02 0.00 0.00
H16 -0.51 -1.04 -3.45 -0.51 -1.04 -3.45 -0.01 0.00 0.02 0.00
H17 -1.19 2.31 -2.24 -1.19 2.31 -2.24 0.13 -0.05 0.15 0.00
H18 0.80 -0.01 -1.83 0.80 -0.01 -1.83 1.95 -3.13 -0.75 0.00
H19 -0.23 2.35 -0.15 -0.23 2.35 -0.15 -0.03 -0.13 -0.26 0.00
H20 2.01 2.45 -0.99 2.01 2.45 -0.99 -0.01 0.00 0.00 0.00
H21 -1.89 0.66 0.70 -1.89 0.66 0.70 0.00 0.00 0.00 0.00
H22 -2.33 -0.98 2.48 -2.33 -0.98 2.48 0.02 0.00 -0.01 0.00
H23 0.25 -2.93 4.06 0.25 -2.93 4.06 -0.02 0.02 0.00 0.00
H24 -1.38 -2.74 3.84 -1.38 -2.74 3.84 0.02 0.02 0.00 0.00
H25 1.89 -1.50 3.01 1.89 -1.50 3.01 -0.02 0.00 0.00 0.00
H26 2.31 0.17 1.24 2.31 0.17 1.24 0.01 0.00 0.00 0.00

Sum of the work: 0.28 eV. Energy above the relaxed shape: 0.28 eV

# NC(=O)/C=C\C=C\c1ccc([N+](=O)[O-])cc1

atom x y z x0 y0 z0 Fx Fy Fz work
N1 -1.50 -4.64 2.64 -1.56 -4.58 2.71 9.71 12.24 14.71 0.59
C2 -1.17 -3.47 2.18 -1.20 -3.42 2.07 -1.92 3.41 -6.99 0.50
O3 -1.59 -3.24 0.78 -1.43 -3.25 0.89 2.72 -0.69 7.22 0.62
C4 -0.51 -2.44 3.07 -0.55 -2.43 2.96 -4.17 2.32 -20.49 1.22
C5 -0.03 -1.25 2.56 -0.07 -1.24 2.57 0.04 2.03 -0.32 0.01
C6 -0.10 -0.54 1.19 -0.08 -0.69 1.23 -1.20 -6.00 2.15 0.48
C7 0.54 0.61 0.99 0.45 0.52 0.97 -1.87 -4.57 0.28 0.29
C8 0.70 0.95 -0.30 0.48 1.18 -0.33 0.90 7.90 -8.05 0.93
C9 0.19 0.58 -1.60 -0.08 0.61 -1.48 -4.55 -4.31 3.64 0.77
C10 -0.16 1.41 -2.78 -0.03 1.27 -2.70 2.42 -4.92 3.53 0.64
C11 0.70 2.39 -2.83 0.60 2.50 -2.76 -0.82 6.10 -1.00 0.34
N12 0.64 3.30 -4.15 0.66 3.20 -4.05 -5.65 -14.57 -0.82 0.63
O13 1.21 4.23 -4.13 1.22 4.29 -4.08 5.27 10.57 -0.96 0.32
O14 0.15 2.57 -5.18 0.14 2.66 -5.01 1.33 3.18 2.67 0.36
C15 1.08 3.13 -1.64 1.17 3.10 -1.65 1.72 -1.30 -2.89 0.11
C16 1.16 2.39 -0.53 1.11 2.43 -0.44 -0.07 -1.47 4.19 0.16
H17 -1.89 -5.18 2.20 -1.96 -5.31 2.16 -9.70 -13.15 -10.88 1.41
H18 -1.48 -4.72 3.70 -1.32 -4.75 3.67 -0.04 -0.39 -2.36 0.04
H19 -0.30 -2.49 3.88 -0.46 -2.70 4.01 4.09 -2.65 18.20 1.13
H20 0.55 -0.64 3.32 0.39 -0.61 3.33 -0.74 -0.67 -0.62 0.05
H21 -0.56 -1.39 0.49 -0.54 -1.29 0.46 0.93 2.48 0.80 0.12
H22 0.84 1.12 1.81 0.89 1.08 1.79 1.35 1.92 2.01 -0.02
H23 -0.53 -0.50 -1.35 -0.58 -0.35 -1.42 2.16 2.98 -1.70 0.23
H24 -0.43 0.77 -3.55 -0.47 0.84 -3.59 -1.28 -0.31 -1.86 0.05
H25 1.69 4.01 -1.81 1.65 4.06 -1.75 -0.61 0.27 0.38 0.03
H26 1.47 2.92 0.41 1.55 2.87 0.44 0.00 -0.40 -0.83 0.00

Sum of the work: 11.01 eV. Energy above the relaxed shape: 11.07 eV

# BrC[C@H](Br)c1ccncc1

atom x y z x0 y0 z0 Fx Fy Fz work
Br1 2.14 -1.79 1.30 2.12 -1.77 1.31 -0.02 0.15 -0.27 0.00
C2 2.35 -0.22 0.13 2.36 -0.24 0.14 -0.51 0.39 1.35 0.00
C3 1.18 -0.11 -0.84 1.24 -0.20 -0.87 2.87 -3.69 -2.35 0.29
Br4 1.71 1.24 -2.06 1.67 1.28 -2.10 0.08 1.18 -0.74 0.04
C5 -0.16 0.01 -0.37 -0.13 0.01 -0.30 1.57 2.71 2.41 0.11
C6 -0.41 1.02 0.54 -0.41 1.05 0.58 -0.79 1.19 1.49 0.05
C7 -1.67 1.17 1.13 -1.69 1.17 1.09 -1.18 0.06 -0.25 0.02
N8 -2.72 0.34 0.83 -2.69 0.33 0.80 2.17 -0.10 -0.59 0.04
C9 -2.35 -0.65 -0.03 -2.41 -0.67 -0.04 -3.30 1.01 1.89 0.08
C10 -1.14 -0.85 -0.58 -1.16 -0.87 -0.61 -0.86 -3.82 -3.42 0.10
H11 3.33 -0.31 -0.33 3.32 -0.36 -0.33 -0.30 -0.10 -0.31 0.00
H12 2.38 0.62 0.85 2.36 0.64 0.78 -0.07 -0.23 -0.41 0.01
H13 1.27 -1.06 -1.51 1.26 -1.09 -1.50 -0.33 1.48 1.16 -0.01
H14 0.32 1.73 0.91 0.34 1.78 0.85 0.18 -0.20 -0.54 0.01
H15 -1.94 2.01 1.79 -1.94 1.98 1.77 0.54 -0.70 -0.41 0.01
H16 -3.19 -1.28 -0.22 -3.23 -1.34 -0.27 -0.08 -0.68 -0.43 0.03
H17 -1.04 -1.71 -1.34 -0.99 -1.70 -1.28 0.04 1.33 1.39 0.05

Sum of the work: 0.83 eV. Energy above the relaxed shape: 0.82 eV